# Geometry of CC(=O)c1cncc(C(=O)O)c1, C8H7NO3, calculated (isolated molecules, Å, at the energy minimum)

19
CC(=O)c1cncc(C(=O)O)c1
H 0.2204 0.8937 3.1220
C 0.3913 0.7065 2.0715
O -1.9877 -0.1193 3.1885
H -0.6769 -0.0672 -2.9489
O -2.7330 -0.9427 1.2420
C 0.2610 -0.6215 -2.9133
C 1.2478 0.0703 -2.0114
H 0.6851 -0.6882 -3.9095
O 2.3183 0.4654 -2.4230
C -1.8711 -0.3893 1.8758
C -0.5799 0.0652 1.3079
N 1.5607 1.1211 1.5738
C -0.3306 -0.1601 -0.0422
H 2.7324 1.2339 -0.1187
H -1.0840 -0.6583 -0.6356
C 0.8774 0.2633 -0.5749
H -2.8541 -0.4502 3.4556
C 1.7852 0.8983 0.2808
H 0.0378 -1.6210 -2.5403

Rotational constants (GHz): 1.857, 0.593, 0.451